## Geometry (computed, isolated molecules, Å, at the energy minimum)

22
C7H10N4O
N 1.567 -1.081 -0.020
H -2.268 3.362 0.335
C -0.589 0.115 0.102
H 2.748 -2.983 2.416
C 1.632 -1.609 1.252
H -2.769 1.163 1.068
H -0.782 -0.167 1.123
H -2.919 3.083 -1.121
H 1.567 -0.139 -2.469
H -3.597 0.887 -0.453
O 0.763 -1.447 2.080
N -2.997 2.845 -0.140
C -1.481 0.913 -0.617
H 3.161 -3.031 0.688
C 2.895 -2.386 1.523
C 0.555 -0.292 -0.559
N -1.288 1.289 -1.880
N -0.185 0.895 -2.517
H 3.717 -1.691 1.695
H 2.338 -1.283 -0.633
C 0.697 0.139 -1.886
C -2.763 1.417 0.009
SMILES: CC(=O)Nc1cnnc(CN)c1

36
C11H21N2PS
H 0.895 2.842 2.692
H -3.304 -0.801 -1.389
C -2.396 -0.329 -1.019
C 1.183 -0.744 -2.084
H -2.381 -0.399 0.067
H 1.436 -1.801 -1.929
H -1.231 -0.874 -2.719
H -0.458 3.962 2.473
H 0.457 2.505 -1.180
C -1.964 -3.069 0.178
H -2.997 -2.732 0.205
H -0.726 2.461 3.339
C 0.518 2.975 -0.201
C 1.132 -1.207 2.140
N 0.062 -0.344 -1.228
C 1.021 -1.545 0.815
C 0.374 -0.457 0.158
H -1.941 -4.143 0.353
H -1.383 -2.573 0.952
H 1.349 -2.466 0.365
C 0.135 0.529 1.101
P -0.680 2.140 0.913
H 0.843 -0.648 -3.116
H 0.563 0.543 3.168
H 1.551 -1.744 2.972
H 3.212 -0.207 -2.529
C 2.409 0.123 -1.871
C -1.180 -0.989 -1.636
S -1.233 -2.829 -1.454
C -0.179 2.909 2.509
H 0.236 4.024 -0.297
N 0.589 0.038 2.303
H 2.764 0.057 -0.844
H -2.405 0.728 -1.281
H 2.190 1.166 -2.092
H 1.541 2.902 0.169
SMILES: CCN(c1cc[nH]c1P(C)C)[C@H](C)SC

20
C6H9ClO3S
O -1.155 -0.578 2.967
C 0.415 0.657 -1.417
H -1.497 -1.188 -3.214
C -1.175 -0.154 -3.135
H 1.176 0.810 -2.172
O 2.028 1.194 0.191
H -1.549 0.006 -0.985
C 0.861 0.941 -0.044
H 1.349 -1.948 2.988
H -0.368 0.037 -3.835
O -0.468 -1.666 0.843
H 2.107 -0.932 1.723
C -0.795 0.188 -1.740
H 1.590 -0.200 3.276
H -1.155 1.128 0.811
C 1.382 -0.962 2.530
H 0.190 1.611 1.872
C -0.130 0.909 1.106
Cl -2.571 0.848 -3.641
S -0.235 -0.700 1.877
SMILES: CS(=O)(=O)CC(=O)/C=C/CCl

32
C14H14F3N
H -0.254 3.517 0.743
H 0.817 -3.878 -1.293
C -0.620 3.815 -1.319
H 1.797 -2.373 2.591
H -1.349 0.846 1.705
H -2.575 0.223 0.601
H -1.348 4.617 -1.190
F 3.428 -4.396 0.856
C -1.704 0.872 0.672
C -1.983 2.309 0.239
H 0.957 1.747 -1.156
H -0.998 0.361 -1.278
F 1.898 -4.901 2.278
H 0.688 -0.248 2.053
N -1.236 2.435 -3.460
C -0.596 2.902 -0.089
H -0.304 -1.744 -1.832
C 0.159 -1.878 -0.862
C 0.110 -0.841 0.066
C 0.345 1.685 -0.255
H 0.355 4.277 -1.474
C 0.712 -1.036 1.313
C 1.341 -2.231 1.622
H 1.026 1.618 0.594
H -2.514 2.892 0.990
C -0.966 3.070 -2.531
C 1.378 -3.256 0.680
F 1.719 -5.543 0.228
H -2.600 2.295 -0.663
C -0.575 0.453 -0.274
C 0.789 -3.081 -0.564
C 2.101 -4.527 1.008
SMILES: N#CC[C@H]1CC[C@H](c2ccc(C(F)(F)F)cc2)C1